## Bonds broken and formed (computed, isolated molecules, 298.15 K, bond dissociation enthalpies in kJ/mol, from a machine-learned potential, ±2 kJ/mol)

CSC(=O)CCC=O + hydrogen chloride (Cl) -> CSC(=O)CCl + acetaldehyde (CC=O)
Broken: C-C in CSC(=O)CCC=O 329.6, Cl-H in hydrogen chloride (Cl) 431.1
Formed: C-Cl in CSC(=O)CCl 312.6, C-H in acetaldehyde (CC=O) 398.6
ΔH = 760.7 - 711.2 = 49.5 kJ/mol

NC(=O)CCC(=O)S + hydrogen fluoride (F) -> NC(=O)CCC(=O)F + hydrogen sulfide (S)
Broken: C-S in NC(=O)CCC(=O)S 313.8, F-H in hydrogen fluoride (F) 570.3
Formed: C-F in NC(=O)CCC(=O)F 511.4, S-H in hydrogen sulfide (S) 380.5
ΔH = 884.1 - 891.9 = -7.8 kJ/mol

NC(=O)CCC(N)=O + water (O) -> NC(=O)CC(O)C(N)=O + hydrogen ([H][H])
Broken: C-H in NC(=O)CCC(N)=O 390.8, O-H in water (O) 496.4
Formed: C-O in NC(=O)CC(O)C(N)=O 387.5, H-H in hydrogen ([H][H]) 435.4
ΔH = 887.2 - 822.9 = 64.3 kJ/mol

O=C(O)CCC(=O)Cl + chlorine (ClCl) -> O=C(O)CC(Cl)C(=O)Cl + hydrogen chloride (Cl)
Broken: C-H in O=C(O)CCC(=O)Cl 395.8, Cl-Cl in chlorine (ClCl) 242.0
Formed: C-Cl in O=C(O)CC(Cl)C(=O)Cl 307.2, H-Cl in hydrogen chloride (Cl) 431.1
ΔH = 637.8 - 738.3 = -100.5 kJ/mol

O=CCCC(=O)B(O)O + methane (C) -> CCC(=O)B(O)O + acetaldehyde (CC=O)
Broken: C-C in O=CCCC(=O)B(O)O 311.1, C-H in methane (C) 438.0
Formed: C-C in CCC(=O)B(O)O 339.8, C-H in acetaldehyde (CC=O) 398.6
ΔH = 749.1 - 738.4 = 10.7 kJ/mol

O=CCCC(=O)Br + ammonia (N) -> NCCC(=O)Br + formaldehyde (C=O)
Broken: C-C in O=CCCC(=O)Br 352.2, N-H in ammonia (N) 448.6
Formed: C-N in NCCC(=O)Br 363.7, C-H in formaldehyde (C=O) 368.5
ΔH = 800.8 - 732.2 = 68.6 kJ/mol